# Bonds broken and formed, calculated (isolated molecules, 298.15 K, bond dissociation enthalpies in kcal/mol, ±0.6 kcal/mol)

C=CC=C(C(=O)C=O)S(C)(=O)=O + OO → C=CC=C(C(=O)O)S(C)(=O)=O + O=CO
Broken: C-C in C=CC=C(C(=O)C=O)S(C)(=O)=O 69.9, O-O in OO 50.1
Formed: C-O in C=CC=C(C(=O)O)S(C)(=O)=O 106.1, C-O in O=CO 109.2
ΔH = 120.0 - 215.3 = -95.3 kcal/mol